Calculated reaction enthalpies from bond strengths (isolated molecules, 298.15 K, bond dissociation enthalpies in kJ/mol, machine-learned potential, ±2 kJ/mol)

CSC(=O)COC(C)=O + OO (hydrogen peroxide) → CSC(=O)CO + CC(=O)OO (peracetic acid)
Broken: C-O in CSC(=O)COC(C)=O 341, O-O in OO (hydrogen peroxide) 210
Formed: C-O in CSC(=O)CO 373, O-O in CC(=O)OO (peracetic acid) 192
ΔH = 551 - 565 = -14 kJ/mol

CSC(=O)CS(C)=O + [H][H] (hydrogen) → CS(C)=O (dimethyl sulfoxide) + CSC=O
Broken: C-C in CSC(=O)CS(C)=O 339, H-H in [H][H] (hydrogen) 435
Formed: C-H in CS(C)=O (dimethyl sulfoxide) 425, C-H in CSC=O 369
ΔH = 774 - 794 = -20 kJ/mol

CSCC(=O)C1CC1 + CCl (chloromethane) → CC1CC1 (methylcyclopropane) + CSCC(=O)Cl
Broken: C-C in CSCC(=O)C1CC1 404, C-Cl in CCl (chloromethane) 350
Formed: C-C in CC1CC1 (methylcyclopropane) 412, C-Cl in CSCC(=O)Cl 349
ΔH = 754 - 761 = -7 kJ/mol

CSCC(=O)CC#N + N (ammonia) → CSCN + N#CCC=O
Broken: C-C in CSCC(=O)CC#N 331, N-H in N (ammonia) 449
Formed: C-N in CSCN 333, C-H in N#CCC=O 380
ΔH = 780 - 713 = 67 kJ/mol

CSCC(=O)P(C)C + N (ammonia) → CSN + CC(=O)P(C)C
Broken: S-C in CSCC(=O)P(C)C 282, N-H in N (ammonia) 449
Formed: S-N in CSN 281, C-H in CC(=O)P(C)C 391
ΔH = 731 - 672 = 59 kJ/mol

CSCC(N)=O + F (hydrogen fluoride) → NC(=O)CF + CS (methanethiol)
Broken: C-S in CSCC(N)=O 296, F-H in F (hydrogen fluoride) 570
Formed: C-F in NC(=O)CF 455, S-H in CS (methanethiol) 360
ΔH = 866 - 815 = 51 kJ/mol